**Tautomeric equilibria, computed (isolated molecules, 298.15 K, ±0.6 kcal/mol)**

{"tautomer_a": "CC#CC=NOC(=O)C[SiH3]", "tautomer_b": "CC#CC=NOC(O)=C[SiH3]", "delta_h_a_to_b_kcal_per_mol": 17.2, "delta_g_a_to_b_kcal_per_mol": 17.4}
{"tautomer_a": "CC#CC=NOC(=O)Cc1ccc(C)cc1", "tautomer_b": "CC#CC=NOC(O)=Cc1ccc(C)cc1", "delta_h_a_to_b_kcal_per_mol": 17.3, "delta_g_a_to_b_kcal_per_mol": 17.2}
{"tautomer_a": "CC#CC=NOC(=O)Cc1ccc(Cl)cc1", "tautomer_b": "CC#CC=NOC(O)=Cc1ccc(Cl)cc1", "delta_h_a_to_b_kcal_per_mol": 17.1, "delta_g_a_to_b_kcal_per_mol": 16.9}
{"tautomer_a": "CC(=O)C=NOC(=O)CB(O)O", "tautomer_b": "C=C(O)C=NOC(O)=CB(O)O", "delta_h_a_to_b_kcal_per_mol": 22.9, "delta_g_a_to_b_kcal_per_mol": 24.3}
{"tautomer_a": "CC(=O)C=NOC(=O)CB(O)O", "tautomer_b": "C=C(O)C=NOC(=O)CB(O)O", "delta_h_a_to_b_kcal_per_mol": 6.4, "delta_g_a_to_b_kcal_per_mol": 7.5}
{"tautomer_a": "CC(=O)C=NOC(=O)CB(O)O", "tautomer_b": "CC(=O)C=NOC(O)=CB(O)O", "delta_h_a_to_b_kcal_per_mol": 15.8, "delta_g_a_to_b_kcal_per_mol": 16.2}
{"tautomer_a": "CC(=O)C=NOC(=O)Cc1ccco1", "tautomer_b": "C=C(O)C=NOC(O)=Cc1ccco1", "delta_h_a_to_b_kcal_per_mol": 23.4, "delta_g_a_to_b_kcal_per_mol": 24.9}
{"tautomer_a": "CC(=O)C=NOC(=O)Cc1ccco1", "tautomer_b": "CC(=O)C=NOC(O)=Cc1ccco1", "delta_h_a_to_b_kcal_per_mol": 14.3, "delta_g_a_to_b_kcal_per_mol": 15.0}
{"tautomer_a": "CC(=O)C=NOC(=O)Cc1ccco1", "tautomer_b": "C=C(O)C=NOC(=O)Cc1ccco1", "delta_h_a_to_b_kcal_per_mol": 6.8, "delta_g_a_to_b_kcal_per_mol": 7.9}
{"tautomer_a": "CC(=O)C=NOC(=O)Cc1cccs1", "tautomer_b": "C=C(O)C=NOC(=O)Cc1cccs1", "delta_h_a_to_b_kcal_per_mol": 6.5, "delta_g_a_to_b_kcal_per_mol": 6.9}
{"tautomer_a": "CC(=O)C=NOC(=O)Cc1cccs1", "tautomer_b": "CC(=O)C=NOC(O)=Cc1cccs1", "delta_h_a_to_b_kcal_per_mol": 16.1, "delta_g_a_to_b_kcal_per_mol": 16.0}
{"tautomer_a": "CC(=O)C=NOC(=O)Cc1cccs1", "tautomer_b": "C=C(O)C=NOC(O)=Cc1cccs1", "delta_h_a_to_b_kcal_per_mol": 24.8, "delta_g_a_to_b_kcal_per_mol": 25.2}
{"tautomer_a": "CC(=O)CC(=O)ON=CC#N", "tautomer_b": "CC(O)=CC(=O)ON=CC#N", "delta_h_a_to_b_kcal_per_mol": -2.9, "delta_g_a_to_b_kcal_per_mol": -2.0}
{"tautomer_a": "CC(=O)CC(=O)ON=CC#N", "tautomer_b": "CC(=O)C=C(O)ON=CC#N", "delta_h_a_to_b_kcal_per_mol": 4.4, "delta_g_a_to_b_kcal_per_mol": 4.8}
{"tautomer_a": "CC(=O)CC(=O)ON=CC#N", "tautomer_b": "C=C(O)C=C(O)ON=CC#N", "delta_h_a_to_b_kcal_per_mol": 25.6, "delta_g_a_to_b_kcal_per_mol": 26.1}
{"tautomer_a": "CC(=O)CC(=O)ON=CC#N", "tautomer_b": "C=C(O)CC(=O)ON=CC#N", "delta_h_a_to_b_kcal_per_mol": 10.7, "delta_g_a_to_b_kcal_per_mol": 11.4}
{"tautomer_a": "CC(=O)CC=NOC(=O)CCC(=O)O", "tautomer_b": "CC(O)=CC=NOC(O)=CC=C(O)O", "delta_h_a_to_b_kcal_per_mol": 47.8, "delta_g_a_to_b_kcal_per_mol": 47.2}
{"tautomer_a": "CC(=O)CC=NOC(=O)CCC(=O)O", "tautomer_b": "C=C(O)CC=NOC(O)=CC=C(O)O", "delta_h_a_to_b_kcal_per_mol": 56.1, "delta_g_a_to_b_kcal_per_mol": 56.2}
{"tautomer_a": "CC(=O)CC=NOC(=O)CCC(=O)O", "tautomer_b": "C=C(O)C=CNOC(O)=CCC(=O)O", "delta_h_a_to_b_kcal_per_mol": 43.2, "delta_g_a_to_b_kcal_per_mol": 42.6}
{"tautomer_a": "CC(=O)CC=NOC(=O)CCC(=O)O", "tautomer_b": "C=C(O)CC=NOC(=O)CC=C(O)O", "delta_h_a_to_b_kcal_per_mol": 34.8, "delta_g_a_to_b_kcal_per_mol": 34.3}
{"tautomer_a": "CC(=O)CC=NOC(C)=O", "tautomer_b": "C=C(O)CC=NOC(=C)O", "delta_h_a_to_b_kcal_per_mol": 34.0, "delta_g_a_to_b_kcal_per_mol": 35.6}
{"tautomer_a": "CC(=O)CC=NOC(C)=O", "tautomer_b": "C=C(O)CC=NOC(C)=O", "delta_h_a_to_b_kcal_per_mol": 11.4, "delta_g_a_to_b_kcal_per_mol": 12.8}
{"tautomer_a": "CC(=O)CC=NOC(C)=O", "tautomer_b": "C=C(O)C=CNOC(C)=O", "delta_h_a_to_b_kcal_per_mol": 18.2, "delta_g_a_to_b_kcal_per_mol": 18.6}
{"tautomer_a": "CC(=O)CC=NOC(C)=O", "tautomer_b": "CC(=O)ON=CC=C(C)O", "delta_h_a_to_b_kcal_per_mol": -1.0, "delta_g_a_to_b_kcal_per_mol": -0.4}
{"tautomer_a": "CC(=O)CCC(=O)ON=COC(F)(F)F", "tautomer_b": "C=C(O)CCC(=O)ON=COC(F)(F)F", "delta_h_a_to_b_kcal_per_mol": 13.5, "delta_g_a_to_b_kcal_per_mol": 14.3}
{"tautomer_a": "CC(=O)CCC(=O)ON=COC(F)(F)F", "tautomer_b": "CC(O)=CC=C(O)ON=COC(F)(F)F", "delta_h_a_to_b_kcal_per_mol": 29.8, "delta_g_a_to_b_kcal_per_mol": 29.6}
{"tautomer_a": "CC(=O)CCC(=O)ON=COC(F)(F)F", "tautomer_b": "C=C(O)CC=C(O)ON=COC(F)(F)F", "delta_h_a_to_b_kcal_per_mol": 35.1, "delta_g_a_to_b_kcal_per_mol": 35.7}
{"tautomer_a": "CC(=O)CCC(=O)ON=COC(F)(F)F", "tautomer_b": "CC(=O)CC=C(O)ON=COC(F)(F)F", "delta_h_a_to_b_kcal_per_mol": 23.5, "delta_g_a_to_b_kcal_per_mol": 23.1}
{"tautomer_a": "CC(=O)NC=NOC(=O)CBr", "tautomer_b": "C=C(O)N=CNOC(=O)CBr", "delta_h_a_to_b_kcal_per_mol": 31.2, "delta_g_a_to_b_kcal_per_mol": 31.7}
{"tautomer_a": "CC(=O)NC=NOC(=O)CBr", "tautomer_b": "CC(O)=NC=NOC(O)=CBr", "delta_h_a_to_b_kcal_per_mol": 31.8, "delta_g_a_to_b_kcal_per_mol": 32.3}
{"tautomer_a": "CC(=O)NC=NOC(=O)CBr", "tautomer_b": "C=C(O)NC=NOC(=O)CBr", "delta_h_a_to_b_kcal_per_mol": 25.2, "delta_g_a_to_b_kcal_per_mol": 25.5}
{"tautomer_a": "CC(=O)NC=NOC(=O)CBr", "tautomer_b": "CC(O)=NC=NOC(=O)CBr", "delta_h_a_to_b_kcal_per_mol": 10.3, "delta_g_a_to_b_kcal_per_mol": 10.7}
{"tautomer_a": "CC(=O)OC=NOC(=O)CCC#N", "tautomer_b": "CC(=O)OC=NOC(O)=CCC#N", "delta_h_a_to_b_kcal_per_mol": 23.9, "delta_g_a_to_b_kcal_per_mol": 22.8}
{"tautomer_a": "CC(=O)OC=NOC(=O)CCC#N", "tautomer_b": "C=C(O)OC=NOC(O)=CCC#N", "delta_h_a_to_b_kcal_per_mol": 50.4, "delta_g_a_to_b_kcal_per_mol": 49.9}
{"tautomer_a": "CC(=O)OC=NOC(=O)CCC#N", "tautomer_b": "C=C(O)OC=NOC(=O)CCC#N", "delta_h_a_to_b_kcal_per_mol": 25.5, "delta_g_a_to_b_kcal_per_mol": 25.1}